Computed bonds broken and formed (isolated molecules, 298.15 K, bond dissociation enthalpies in kcal/mol, ±0.5 kcal/mol):

CC(=O)C(O)C1CC1 + N (ammonia) → CN (methylamine) + O=CC(O)C1CC1: ΔH 19.1 kcal/mol
  broken: C-C in CC(=O)C(O)C1CC1 87.9, N-H in N (ammonia) 107.2
  formed: C-N in CN (methylamine) 84.2, C-H in O=CC(O)C1CC1 91.8

CC(=O)C(O)F + ClCl (chlorine) → Cl (hydrogen chloride) + CC(=O)C(O)(F)Cl: ΔH -30.8 kcal/mol
  broken: H-C in CC(=O)C(O)F 85.6, Cl-Cl in ClCl (chlorine) 57.8
  formed: H-Cl in Cl (hydrogen chloride) 103.0, C-Cl in CC(=O)C(O)(F)Cl 71.2

CC(=O)C(O)c1ccc(C#N)cc1 + Cl (hydrogen chloride) → CC(=O)C(O)c1ccc(Cl)cc1 + C#N (hydrogen cyanide): ΔH 13.3 kcal/mol
  broken: C-C in CC(=O)C(O)c1ccc(C#N)cc1 133.6, Cl-H in Cl (hydrogen chloride) 103.0
  formed: C-Cl in CC(=O)C(O)c1ccc(Cl)cc1 97.0, C-H in C#N (hydrogen cyanide) 126.3